Heats of reaction (computed, gas phase, 298.15 K, from a machine-learned potential, ±3 kJ/mol)

reaction	type	heat of reaction (kJ/mol)
ONc1nonc1SCCl + Cl ⇌ CSc1nonc1NO + ClCl	reverse of the chlorination of a saturated carbon	102
CS(=O)c1nonc1NO + O ⇌ CSc1nonc1NO + OO	reverse of the oxidation of the sulfur atom with hydrogen peroxide	204
CS(=O)(=O)C1CC(=O)N(S(C)(=O)=O)C(Cl)C1 + Cl ⇌ CS(=O)(=O)C1CCN(S(C)(=O)=O)C(=O)C1 + ClCl	reverse of the chlorination of a saturated carbon	128
CS(=O)(=O)N1CCC(S(=O)(=O)CCl)CC1=O + Cl ⇌ CS(=O)(=O)C1CCN(S(C)(=O)=O)C(=O)C1 + ClCl	reverse of the chlorination of a saturated carbon	95
CC(Cc1cccc(Cl)c1)OC(=O)CC(F)(F)F + Cl ⇌ CC(Cc1ccccc1)OC(=O)CC(F)(F)F + ClCl	reverse of the chlorination of the aromatic ring	124
CC(O)Cc1ccccc1 + O=C(O)CC(F)(F)F ⇌ CC(Cc1ccccc1)OC(=O)CC(F)(F)F + O	reverse of the hydrolysis of the C(=O)-O bond	-17
CC(Cc1ccc(Cl)cc1)OC(=O)CC(F)(F)F + Cl ⇌ CC(Cc1ccccc1)OC(=O)CC(F)(F)F + ClCl	reverse of the chlorination of the aromatic ring	123
CC(Cc1ccccc1[N+](=O)[O-])OC(=O)CC(F)(F)F + O ⇌ CC(Cc1ccccc1)OC(=O)CC(F)(F)F + O[N+](=O)[O-]	reverse of the nitration of the aromatic ring with nitric acid	122
CC(Cl)(Cc1ccccc1)OC(=O)CC(F)(F)F + Cl ⇌ CC(Cc1ccccc1)OC(=O)CC(F)(F)F + ClCl	reverse of the chlorination of a saturated carbon	119
CC(OC(=O)CC(F)(F)F)C(Cl)c1ccccc1 + Cl ⇌ CC(Cc1ccccc1)OC(=O)CC(F)(F)F + ClCl	reverse of the chlorination of a saturated carbon	119
CC(C)OC(=O)CC(F)(F)F + Cc1ccccc1 ⇌ CC(Cc1ccccc1)OC(=O)CC(F)(F)F + C	reverse of the exchange of groups with methane	-13
CC(Cc1cccc([N+](=O)[O-])c1)OC(=O)CC(F)(F)F + O ⇌ CC(Cc1ccccc1)OC(=O)CC(F)(F)F + O[N+](=O)[O-]	reverse of the nitration of the aromatic ring with nitric acid	128
N#CC(O)CC(C#N)C=O ⇌ N#CC(C=O)CC=O + C#N	reverse of the addition of hydrogen cyanide to the carbonyl group	50
N#CC(C=O)CC(O)O ⇌ N#CC(C=O)CC=O + O	reverse of the hydration of the carbonyl group	35
N#CC(C=O)CC(=O)O + O ⇌ N#CC(C=O)CC=O + OO	reverse of the oxidation of the C(=O)-H group with hydrogen peroxide	370
C=O + CCC(C#N)C=O ⇌ N#CC(C=O)CC=O + C	reverse of the exchange of groups with methane	-42
CN=CC(C#N)CC=O + O ⇌ N#CC(C=O)CC=O + CN	reverse of the imine formation with methylamine	29
NC(=O)C(C=O)CC=O ⇌ N#CC(C=O)CC=O + O	reverse of the addition of water to the C≡N bond	92
COC(O)CC(C#N)C=O ⇌ N#CC(C=O)CC=O + CO	reverse of the addition of methanol to the carbonyl group	56
N#CC(C=O)CC=NO + O ⇌ N#CC(C=O)CC=O + NO	reverse of the oxime formation	52
CC(=O)O + OCC1CCC1 ⇌ CC(=O)OCC1CCC1 + O	reverse of the hydrolysis of the C(=O)-O bond	-19
CC(=O)OCC1CCC1Cl + Cl ⇌ CC(=O)OCC1CCC1 + ClCl	reverse of the chlorination of a saturated carbon	137
CC(=O)OCC1(Cl)CCC1 + Cl ⇌ CC(=O)OCC1CCC1 + ClCl	reverse of the chlorination of a saturated carbon	137
CC + O=COCC1CCC1 ⇌ CC(=O)OCC1CCC1 + C	reverse of the exchange of groups with methane	-41
CCCCCOC(C)=O ⇌ CC(=O)OCC1CCC1 + [H][H]	reverse of the opening of the four-membered ring with hydrogen	142
CC1CCC1 + COC(C)=O ⇌ CC(=O)OCC1CCC1 + C	reverse of the exchange of groups with methane	-22
CCC(C)COC(C)=O ⇌ CC(=O)OCC1CCC1 + [H][H]	reverse of the opening of the four-membered ring with hydrogen	148
C#CC(N)C(=O)NC(Cl)S(C)(=O)=O + Cl ⇌ C#CC(N)C(=O)NCS(C)(=O)=O + ClCl	reverse of the chlorination of a saturated carbon	101
C=CC(N)C(=O)NCS(C)(=O)=O ⇌ C#CC(N)C(=O)NCS(C)(=O)=O + [H][H]	reverse of the hydrogenation of the C#C bond to C=C	183
C#C + CC(N)C(=O)NCS(C)(=O)=O ⇌ C#CC(N)C(=O)NCS(C)(=O)=O + C	reverse of the exchange of groups with methane	-9
C#CC(N)C(=O)O + CS(=O)(=O)CN ⇌ C#CC(N)C(=O)NCS(C)(=O)=O + O	reverse of the hydrolysis of the C(=O)-N bond	-35
C#CCN + CC(=O)NCS(C)(=O)=O ⇌ C#CC(N)C(=O)NCS(C)(=O)=O + C	reverse of the exchange of groups with methane	-16
C#CC(N)(Cl)C(=O)NCS(C)(=O)=O + Cl ⇌ C#CC(N)C(=O)NCS(C)(=O)=O + ClCl	reverse of the chlorination of a saturated carbon	125
Cc1ccc(CC(O)C(F)(F)F)cc1 + Cl ⇌ Cc1ccc(CC(Cl)C(F)(F)F)cc1 + O	reverse of the exchange of chlorine for hydroxyl	-9
CCc1ccc(C)cc1 + FC(F)(F)CCl ⇌ Cc1ccc(CC(Cl)C(F)(F)F)cc1 + C	reverse of the exchange of groups with methane	-24
Cc1ccc(CC(Cl)C(F)(F)F)cc1Cl + Cl ⇌ Cc1ccc(CC(Cl)C(F)(F)F)cc1 + ClCl	reverse of the chlorination of the aromatic ring	126
CC(F)(F)F + Cc1ccc(CCCl)cc1 ⇌ Cc1ccc(CC(Cl)C(F)(F)F)cc1 + C	reverse of the exchange of groups with methane	7
Cc1ccc(CC(Cl)C(F)(F)F)c(Cl)c1 + Cl ⇌ Cc1ccc(CC(Cl)C(F)(F)F)cc1 + ClCl	reverse of the chlorination of the aromatic ring	127
Cc1ccc(CC(Cl)C(F)(F)F)cc1[N+](=O)[O-] + O ⇌ Cc1ccc(CC(Cl)C(F)(F)F)cc1 + O[N+](=O)[O-]	reverse of the nitration of the aromatic ring with nitric acid	118
Cc1ccc(C=CC(F)(F)F)cc1 + Cl ⇌ Cc1ccc(CC(Cl)C(F)(F)F)cc1	reverse of the loss of hydrogen chloride	-44
Cc1ccc(CC(Cl)C(F)(F)F)c([N+](=O)[O-])c1 + O ⇌ Cc1ccc(CC(Cl)C(F)(F)F)cc1 + O[N+](=O)[O-]	reverse of the nitration of the aromatic ring with nitric acid	120